## Reaction enthalpies from bond strengths (calculated, gas phase, 298.15 K, bond dissociation enthalpies in kJ/mol, machine-learned potential, ±2 kJ/mol)

NCCNC(=O)NCS + Br (hydrogen bromide) -> O=C(NCS)NCBr + CN (methylamine); broken C-C in NCCNC(=O)NCS 320, Br-H in Br (hydrogen bromide) 365; formed C-Br in O=C(NCS)NCBr 274, C-H in CN (methylamine) 388; ΔH 685 - 662 = 23 kJ/mol